## Bonds broken and formed (calculated, gas phase, 298.15 K, bond dissociation enthalpies in kcal/mol, machine-learned potential, ±0.5 kcal/mol)

O=C1CCC1CCl + Cl (hydrogen chloride) -> O=C1CC(Cl)C1CCl + [H][H] (hydrogen): ΔH 14.8 kcal/mol
  broken: C-H in O=C1CCC1CCl 101.4, Cl-H in Cl (hydrogen chloride) 103.0
  formed: C-Cl in O=C1CC(Cl)C1CCl 85.5, H-H in [H][H] (hydrogen) 104.1

CSCN(C)N=O + Br (hydrogen bromide) -> CN(CBr)N=O + CS (methanethiol): ΔH 5.0 kcal/mol
  broken: C-S in CSCN(C)N=O 63.4, Br-H in Br (hydrogen bromide) 87.2
  formed: C-Br in CN(CBr)N=O 59.5, S-H in CS (methanethiol) 86.1